Calculated positions (Å), displacements from the relaxed shape (Å), forces (eV/Å, ±0.009) and work on the way back, half of force times distance (eV), a distorted molecule. Atoms in the order of the SMILES, hydrogens last

C[S@@](=O)/C=C\[C@@H](C=O)C(=O)O:

atom x y z dx dy dz Fx Fy Fz work
C1 -0.99 -1.23 -2.56 -0.05 0.00 -0.02 0.44 1.21 1.70 0.03
S2 0.27 0.03 -2.11 0.00 0.00 0.02 -1.06 0.67 -0.37 0.00
O3 -0.58 1.19 -1.63 -0.05 0.01 -0.04 0.68 -0.32 0.20 0.02
C4 1.02 -0.82 -0.76 0.00 0.01 0.01 1.88 -1.98 -1.51 0.02
C5 0.90 -0.62 0.54 0.06 -0.03 0.01 -2.11 1.91 0.23 0.09
C6 -0.08 0.40 1.22 0.00 0.01 0.03 -0.21 -0.13 -0.81 0.01
C7 -0.55 -0.14 2.59 -0.02 -0.01 0.04 -0.05 4.52 -2.73 0.08
O8 -0.31 -1.22 2.89 0.03 0.04 -0.03 0.75 -5.00 2.00 0.12
C9 0.59 1.78 1.45 -0.03 0.04 0.03 0.08 -2.74 1.53 0.03
O10 1.06 2.02 2.52 -0.02 -0.01 0.03 0.31 0.34 1.50 -0.02
O11 0.71 2.55 0.46 0.01 0.01 0.10 -1.08 1.24 -4.38 0.22
H12 -1.54 -0.84 -3.38 -0.04 0.02 0.01 -0.65 0.54 -0.43 -0.02
H13 -0.47 -2.06 -2.88 -0.06 0.09 -0.07 1.05 -1.84 -0.61 0.09
H14 -1.54 -1.45 -1.65 0.04 -0.06 0.03 -0.23 0.15 -0.33 0.01
H15 1.80 -1.60 -1.23 0.06 -0.04 -0.12 -1.78 1.67 1.30 0.16
H16 1.40 -1.22 1.23 -0.04 -0.04 0.01 0.97 -0.80 0.80 0.00
H17 -0.97 0.58 0.58 0.00 0.02 -0.01 0.44 -0.29 0.35 0.00
H18 -1.10 0.58 3.19 -0.03 -0.02 0.02 -0.31 0.20 0.35 -0.01
H19 0.21 2.17 -0.36 -0.03 0.03 0.05 0.89 0.65 1.19 -0.03

Sum of the work: 0.83 eV. Energy above the relaxed shape: 0.81 eV